**Conformers of Cc1nncnc1C[C@H]1SC[C@@](C)(N(C)C)S1, computed (isolated molecules, atoms numbered as in the SMILES, hydrogens last, machine-learned potential, ±0.1 kcal/mol)**

conformer	shape	relative energy (kcal/mol)
1	N6-C7-C8-C9 67°; C7-C8-C9-S10 57°; C11-C12-N14-C15 -49°	0.00
2	N6-C7-C8-C9 -28°; C7-C8-C9-S10 177°; C11-C12-N14-C15 -48°	0.48
3	N6-C7-C8-C9 -67°; C7-C8-C9-S10 176°; C11-C12-N14-C15 -178°	0.57
4	N6-C7-C8-C9 69°; C7-C8-C9-S10 66°; C11-C12-N14-C15 -178°	0.79
5	N6-C7-C8-C9 -68°; C7-C8-C9-S10 175°; C11-C12-N14-C15 67°	1.32